Enthalpies of isomers, computed (isolated molecules, 298.15 K):

**C9H16O4 (±2 kJ/mol)**

isomer	relative enthalpy (kJ/mol)
C=C[C@H](COC)OC(=O)CCOC	230.1
CC(=O)C[C@H](CCCO)OC(C)=O	57.7
CC(=O)OCOC(=O)CC(C)(C)C	0.0
COCCOC(=O)OCC1CCC1	196.2
CC(=O)CCOCOCCC(C)=O	153.0
C[C@H](C[C@@H]1CO1)OC(=O)CCCO	169.1
CC(=O)CCOC(=O)OCC(C)C	41.4
COC(=O)C[C@H](C)O[C@H]1CCOC1	133.8

**C6H10N2O4S (±2 kJ/mol)**

isomer	relative enthalpy (kJ/mol)
CC(=O)N[C@H]1C(=O)N[C@@H]1S(C)(=O)=O	80.0
C=C[C@H](N/C=C\S(C)(=O)=O)[N+](=O)[O-]	457.9
CC(=O)NCC(=O)/N=C/S(C)(=O)=O	119.9
CS(=O)(=O)N1C[C@H](C(N)=O)CC1=O	0.0
C=C[C@H](N/C=C\[N+](=O)[O-])S(C)(=O)=O	451.3
CC(=O)N/C=N\OC(=O)C[S@](C)=O	194.5
CC(=O)N[C@H]1NC(=O)[C@H]1S(C)(=O)=O	66.3
CC(=O)N/C=N\C(=O)CS(C)(=O)=O	48.5

**C8H13NO2 (±0.9 kJ/mol)**

isomer	relative enthalpy (kJ/mol)
NCC(=O)/C=C(/O)C1CCC1	43.7
NCC(=O)/C=C(\O)C1CCC1	0.0